Computed enthalpies of isomers (isolated molecules, 298.15 K):

C15H10N6O2S (±0.3 kcal/mol):

isomer	ΔH relative to the lowest isomer listed (kcal/mol)
C#C[C@@H](OC#N)[C@@H](c1ncns1)[C@H](O)c1cccc2ncnnc12	0.0
C#C[C@@H](OC#N)[C@H](c1ncns1)[C@H](O)c1cccc2ncnnc12	0.4
C#C[C@@H](OC#N)[C@@H](c1ncns1)[C@@H](O)c1cccc2ncnnc12	0.7
C#C[C@@H](OC#N)[C@H](c1ncns1)[C@@H](O)c1cccc2ncnnc12	1.5

C10H14F2 (±0.5 kcal/mol):

isomer	ΔH relative to the lowest isomer listed (kcal/mol)
CC(C)/C=C/C=C/C=C/C(F)F	0.0
FC(F)[C@@H]1C[C@H]1/C=C/C1CCC1	19.4

C10H17N (±0.2 kcal/mol):

isomer	ΔH relative to the lowest isomer listed (kcal/mol)
C/N=C(\CC1CC1)C1CCC1	0.0
C/N=C(/CC1CC1)C1CCC1	0.9

C8H7BrN2 (±0.5 kcal/mol):

isomer	ΔH relative to the lowest isomer listed (kcal/mol)
Nc1cc2cccc(Br)c2[nH]1	0.0
Nc1ccc2c(Br)c[nH]c2c1	3.4
Nc1cccc2cc(Br)[nH]c12	3.9
Nc1c[nH]c2cc(Br)ccc12	5.5
N#Cc1cccc(NCBr)c1	11.1
N#CCNc1cccc(Br)c1	19.2